Tautomers (calculated, isolated molecules, 298.15 K, ±1.9 to 4 kJ/mol)

tautomer A: tautomer B | ΔH (A to B) (kJ/mol) | ΔG (A to B) (kJ/mol)
- CC(C)C1CC(=O)N(C(=O)O)C1: CC(C)C1C=C(O)N(C(=O)O)C1 | 93 | 93
- C=Cc1occ(C(N)=O)c1C(=Nc1cccnc1F)C(=O)O: C=Cc1occ(C(=N)O)c1C(=Nc1cccnc1F)C(=O)O | 49 | 48
- COCCCCC[N+](=O)[O-]: COCCCCC=[N+]([O-])O | 57 | 58